A relaxed molecule: computed positions (Å); atoms in no particular order

13
C3H7ClO2
H -0.149 -2.591 -0.559
H -1.308 2.534 -0.433
O 0.146 1.191 -0.645
H -0.065 2.614 0.840
C 1.074 -0.857 -0.270
H -1.032 -1.055 -0.666
C -0.671 1.948 0.226
C -0.242 -1.589 -0.147
H -1.273 1.299 0.862
H 1.848 -1.349 0.318
Cl -0.744 -1.758 1.554
O 1.043 0.456 0.238
H 1.373 -0.843 -1.321

Bonds of each atom but hydrogen, with their lengths:
O3: C7 1.414, O12 1.458
C5: C8 1.511, H10 1.089, O12 1.408, H13 1.093
C7: H2 1.088, O3 1.414, H4 1.090, H9 1.090
C8: H1 1.087, C5 1.511, H6 1.086, Cl11 1.782
Cl11: C8 1.782
O12: O3 1.458, C5 1.408

SMILES: COOCCCl

Atoms in the order of the SMILES: C7, O3, O12, C5, C8, Cl11